# Calculated electron affinities of radicals (gas phase, 298.15 K, machine-learned potential, ±2 kJ/mol)

radical,anion,electron affinity (kJ/mol)
N#CCC1CC[N]1,N#CCC1CC[N-]1,120.3
O=C(OC[N+](=O)[O-])[C](O)O,O=C(OC[N+](=O)[O-])[C-](O)O,159.7
N#C[CH]C1CCN1,N#C[CH-]C1CCN1,167.1
[O]CCC1CCO1,[O-]CCC1CCO1,193.9
[CH2]C(=O)OCC(C)C[N+](=O)[O-],[CH2-]C(=O)OCC(C)C[N+](=O)[O-],216.5
[CH2]S(=O)(=O)c1c[nH]c2cc(C(=O)OC)ccc12,[CH2-]S(=O)(=O)c1c[nH]c2cc(C(=O)OC)ccc12,228.4
C=CS(=O)(=O)C[CH]C(=O)O,C=CS(=O)(=O)C[CH-]C(=O)O,249.6
C[N]C(=O)NCCl,C[N-]C(=O)NCCl,274.8
C=CS(=O)(=O)[CH]CC(=O)O,C=CS(=O)(=O)[CH-]CC(=O)O,276.7
[O]C(O)C(=O)OC[N+](=O)[O-],O=C(OC[N+](=O)[O-])C([O-])O,323.3
COC(=O)c1ccc2c(c1)[N]C=C2S(C)(=O)=O,COC(=O)c1ccc2c(S(C)(=O)=O)c[n-]c2c1,358.7
C=CS(=O)(=O)CCC([O])=O,C=CS(=O)(=O)CCC(=O)[O-],389.3